Computed conformers of O=CC/N=C\CCl (isolated molecules, atoms numbered as in the SMILES, hydrogens last, ±0.1 kcal/mol)

conformer	shape	energy above the lowest (kcal/mol)
1	O1-C2-C3-N4 20°; C2-C3-N4-C5 -68°; N4-C5-C6-Cl7 -131°	0.00
2	O1-C2-C3-N4 165°; C2-C3-N4-C5 -164°; N4-C5-C6-Cl7 107°	1.42
3	O1-C2-C3-N4 121°; C2-C3-N4-C5 -89°; N4-C5-C6-Cl7 -107°	1.81
4	O1-C2-C3-N4 -114°; C2-C3-N4-C5 79°; N4-C5-C6-Cl7 141°	1.86